## Oxime formation with NO by substituent (computed, isolated molecules, 298.15 K, ±2 kJ/mol)

{"substituent": "propargyl", "molecule": "C#CCC(O)C(=O)CP(C)C", "product": "C#CCC(O)C(CP(C)C)=NO + O", "reaction_enthalpy_kj_per_mol": -38.5}
{"substituent": "chloromethyl", "molecule": "CP(C)CC(=O)C(O)CCl", "product": "CP(C)CC(=NO)C(O)CCl + O", "reaction_enthalpy_kj_per_mol": -37.2}
{"substituent": "isopropyl", "molecule": "CC(C)C(O)C(=O)CP(C)C", "product": "CC(C)C(O)C(CP(C)C)=NO + O", "reaction_enthalpy_kj_per_mol": -36.8}
{"substituent": "H", "molecule": "CP(C)CC(=O)CO", "product": "CP(C)CC(CO)=NO + O", "reaction_enthalpy_kj_per_mol": -36.6}
{"substituent": "acetamido", "molecule": "CC(=O)NC(O)C(=O)CP(C)C", "product": "CC(=O)NC(O)C(CP(C)C)=NO + O", "reaction_enthalpy_kj_per_mol": -36.1}
{"substituent": "carboxy", "molecule": "CP(C)CC(=O)C(O)C(=O)O", "product": "CP(C)CC(=NO)C(O)C(=O)O + O", "reaction_enthalpy_kj_per_mol": -33.5}
{"substituent": "silyl", "molecule": "CP(C)CC(=O)C(O)[SiH3]", "product": "CP(C)CC(=NO)C(O)[SiH3] + O", "reaction_enthalpy_kj_per_mol": -32.9}